Bonds broken and formed, computed (isolated molecules, 298.15 K, bond dissociation enthalpies in kcal/mol, machine-learned potential, ±0.6 kcal/mol)

CC(C)(C)CC(O)COP(=O)(O)O + BrBr (bromine) -> CC(C)(C)CBr + O=P(O)(O)OCC(O)Br; broken C-C in CC(C)(C)CC(O)COP(=O)(O)O 83.4, Br-Br in BrBr (bromine) 46.0; formed C-Br in CC(C)(C)CBr 72.3, C-Br in O=P(O)(O)OCC(O)Br 66.0; ΔH 129.4 - 138.3 = -8.9 kcal/mol

O=CN(COC(F)(F)F)CC1CCC1 + N (ammonia) -> NC=O (formamide) + FC(F)(F)OCNCC1CCC1; broken C-N in O=CN(COC(F)(F)F)CC1CCC1 94.6, N-H in N (ammonia) 107.2; formed C-N in NC=O (formamide) 99.4, N-H in FC(F)(F)OCNCC1CCC1 99.1; ΔH 201.8 - 198.5 = 3.3 kcal/mol